# Tautomeric equilibria, calculated (isolated molecules, 298.15 K, ±3 kJ/mol)

tautomer A,tautomer B,ΔH (A to B) (kJ/mol),ΔG (A to B) (kJ/mol)
C#Cc1cccc(NC(=O)CC)c1,C#Cc1cccc(NC(O)=CC)c1,101.8,102.4
C#Cc1cccc(NC(=O)CC)c1,C#Cc1cccc(N=C(O)CC)c1,44.3,45.8
C#Cc1cccc(NC(=O)CC2CC2)c1,C#Cc1cccc(NC(O)=CC2CC2)c1,96.3,97.1
C#Cc1cccc(NC(=O)CC2CC2)c1,C#Cc1cccc(N=C(O)CC2CC2)c1,45.2,46.1
C#Cc1cccc(NC(=O)CC=C)c1,C#Cc1cccc(NC(O)=CC=C)c1,81.3,81.0
C#Cc1cccc(NC(=O)CC=C)c1,C#Cc1cccc(N=C(O)CC=C)c1,50.7,50.7